## Calculated bonds broken and formed (gas phase, 298.15 K, bond dissociation enthalpies in kcal/mol, from a machine-learned potential, ±0.5 kcal/mol)

C#CC(=O)CC(=O)O + chloromethane (CCl) → methane (C) + C#CC(=O)C(Cl)C(=O)O; broken H-C in C#CC(=O)CC(=O)O 91.1, C-Cl in chloromethane (CCl) 83.6; formed H-C in methane (C) 104.7, C-Cl in C#CC(=O)C(Cl)C(=O)O 67.6; ΔH 174.7 - 172.3 = 2.4 kcal/mol